Relaxed molecules, calculated positions (Å). Atoms in the order of the SMILES, hydrogens last

# C=C(C)/C=C/[C@H]1C[C@H]1C(=C)C

atom x y z
C1 -0.449 3.998 0.452
C2 -0.530 2.674 0.653
C3 -1.708 2.059 1.350
C4 0.539 1.798 0.184
C5 0.558 0.464 0.329
C6 1.638 -0.397 -0.167
C7 2.022 -1.636 0.614
C8 1.312 -1.792 -0.689
C9 -0.103 -2.236 -0.781
C10 -0.692 -2.984 0.154
C11 -0.830 -1.767 -2.007
H12 0.402 4.434 -0.053
H13 -1.230 4.667 0.785
H14 -2.423 2.825 1.643
H15 -2.214 1.342 0.702
H16 -1.393 1.520 2.243
H17 1.371 2.283 -0.318
H18 -0.265 -0.035 0.828
H19 2.442 0.117 -0.677
H20 1.460 -1.824 1.517
H21 3.068 -1.895 0.664
H22 1.922 -2.091 -1.534
H23 -1.727 -3.282 0.058
H24 -0.153 -3.322 1.028
H25 -0.326 -2.119 -2.909
H26 -0.834 -0.676 -2.047
H27 -1.858 -2.124 -2.024

Bonds of each atom but hydrogen, with their lengths:
C1: C2 1.342, H12 1.081, H13 1.081
C2: C1 1.342, C3 1.501, C4 1.459
C3: C2 1.501, H14 1.088, H15 1.091, H16 1.090
C4: C2 1.459, C5 1.342, H17 1.086
C5: C4 1.342, C6 1.468, H18 1.084
C6: C5 1.468, C7 1.514, C8 1.525, H19 1.082
C7: C6 1.514, C8 1.492, H20 1.080, H21 1.079
C8: C6 1.525, C7 1.492, C9 1.486, H22 1.084
C9: C8 1.486, C10 1.334, C11 1.501
C10: C9 1.334, H23 1.081, H24 1.081
C11: C9 1.501, H25 1.092, H26 1.092, H27 1.088

C4=C5 E: C2 and C6 on opposite sides

# CP(C)[C@H]1CCC=C[C@@H]1[N+](=O)[O-]

atom x y z
C1 1.607 -0.807 2.144
P2 0.521 0.614 1.720
C3 -0.930 0.140 2.744
C4 -0.126 0.113 0.050
C5 -1.248 1.066 -0.372
C6 -1.872 0.636 -1.693
C7 -0.822 0.374 -2.727
C8 0.459 0.174 -2.423
C9 0.971 0.153 -1.010
N10 1.859 -1.073 -0.914
O11 1.325 -2.159 -0.766
O12 3.061 -0.891 -1.036
H13 1.854 -0.724 3.202
H14 2.541 -0.766 1.588
H15 1.124 -1.768 1.966
H16 -1.291 -0.860 2.497
H17 -0.629 0.155 3.792
H18 -1.740 0.857 2.624
H19 -0.519 -0.907 0.089
H20 -2.012 1.102 0.403
H21 -0.844 2.077 -0.470
H22 -2.473 -0.267 -1.549
H23 -2.558 1.405 -2.054
H24 -1.121 0.358 -3.767
H25 1.198 0.015 -3.199
H26 1.664 0.978 -0.840

Bonds of each atom but hydrogen, with their lengths:
C1: P2 1.838, H13 1.090, H14 1.088, H15 1.090
P2: C1 1.838, C3 1.838, C4 1.860
C3: P2 1.838, H16 1.091, H17 1.090, H18 1.088
C4: P2 1.860, C5 1.531, C9 1.526, H19 1.094
C5: C4 1.531, C6 1.523, H20 1.089, H21 1.093
C6: C5 1.523, C7 1.497, H22 1.094, H23 1.092
C7: C6 1.497, C8 1.332, H24 1.082
C8: C7 1.332, C9 1.503, H25 1.083
C9: C4 1.526, C8 1.503, N10 1.517, H26 1.091
N10: C9 1.517, O11 1.219, O12 1.222
O11: N10 1.219
O12: N10 1.222

# O=C(COc1ccccc1)OCc1cccs1

atom x y z
O1 2.069 2.346 -0.742
C2 0.874 2.278 -0.604
C3 -0.094 2.404 -1.769
O4 -1.360 1.844 -1.540
C5 -1.412 0.489 -1.352
C6 -2.669 -0.019 -1.029
C7 -2.827 -1.377 -0.805
C8 -1.735 -2.239 -0.896
C9 -0.489 -1.724 -1.220
C10 -0.316 -0.361 -1.454
O11 0.246 2.098 0.557
C12 1.103 1.779 1.678
C13 1.423 0.325 1.702
C14 0.702 -0.659 2.326
C15 1.240 -1.955 2.120
C16 2.362 -1.928 1.340
S17 2.760 -0.340 0.848
H18 -0.262 3.464 -1.953
H19 0.397 1.976 -2.645
H20 -3.502 0.666 -0.954
H21 -3.804 -1.764 -0.554
H22 -1.859 -3.298 -0.715
H23 0.369 -2.379 -1.286
H24 0.671 0.005 -1.698
H25 0.512 2.041 2.551
H26 1.994 2.398 1.631
H27 -0.185 -0.453 2.906
H28 0.817 -2.859 2.528
H29 2.973 -2.758 1.028

Bonds of each atom but hydrogen, with their lengths:
O1: C2 1.205
C2: O1 1.205, C3 1.520, O11 1.332
C3: C2 1.520, O4 1.403, H18 1.089, H19 1.092
O4: C3 1.403, C5 1.369
C5: O4 1.369, C6 1.394, C10 1.391
C6: C5 1.394, C7 1.385, H20 1.081
C7: C6 1.385, C8 1.394, H21 1.080
C8: C7 1.394, C9 1.387, H22 1.081
C9: C8 1.387, C10 1.394, H23 1.081
C10: C5 1.391, C9 1.394, H24 1.081
O11: C2 1.332, C12 1.447
C12: O11 1.447, C13 1.489, H25 1.086, H26 1.086
C13: C12 1.489, C14 1.370, S17 1.720
C14: C13 1.370, C15 1.418, H27 1.080
C15: C14 1.418, C16 1.367, H28 1.078
C16: C15 1.367, S17 1.709, H29 1.077
S17: C13 1.720, C16 1.709

# COC(=O)/C=C\[C@H](C=O)CCO

atom x y z
C1 3.248 -1.312 2.440
O2 2.983 -0.831 1.119
C3 1.678 -0.726 0.817
O4 0.797 -1.010 1.596
C5 1.505 -0.229 -0.561
C6 0.325 -0.140 -1.186
C7 -1.022 -0.480 -0.625
C8 -1.974 -0.878 -1.730
O9 -1.631 -1.161 -2.852
C10 -1.610 0.632 0.260
C11 -1.680 1.974 -0.429
O12 -2.496 1.813 -1.583
H13 2.805 -2.294 2.581
H14 2.838 -0.628 3.180
H15 4.328 -1.362 2.519
H16 2.413 0.046 -1.077
H17 0.326 0.209 -2.211
H18 -0.935 -1.359 0.020
H19 -3.033 -0.945 -1.429
H20 -2.616 0.338 0.567
H21 -1.002 0.712 1.161
H22 -0.677 2.309 -0.710
H23 -2.110 2.717 0.248
H24 -2.458 2.610 -2.112

Bonds of each atom but hydrogen, with their lengths:
C1: O2 1.431, H13 1.086, H14 1.088, H15 1.084
O2: C1 1.431, C3 1.344
C3: O2 1.344, O4 1.210, C5 1.475
O4: C3 1.210
C5: C3 1.475, C6 1.338, H16 1.080
C6: C5 1.338, C7 1.498, H17 1.083
C7: C6 1.498, C8 1.512, C10 1.538, H18 1.094
C8: C7 1.512, O9 1.207, H19 1.103
O9: C8 1.207
C10: C7 1.538, C11 1.510, H20 1.092, H21 1.090
C11: C10 1.510, O12 1.422, H22 1.094, H23 1.093
O12: C11 1.422, H24 0.957

C7 [C@H]: H18, C8, C10 anticlockwise seen from C6
C5=C6 Z: C3 and C7 on the same side

# C=CCCc1cccc(CC(C)=O)c1

atom x y z
C1 -0.200 1.052 -4.675
C2 -0.918 0.213 -3.931
C3 -0.917 0.192 -2.436
C4 -0.396 -1.139 -1.878
C5 -0.456 -1.175 -0.377
C6 -1.601 -1.628 0.281
C7 -1.671 -1.612 1.668
C8 -0.597 -1.141 2.416
C9 0.555 -0.687 1.779
C10 1.727 -0.150 2.565
C11 1.909 1.329 2.268
C12 0.943 2.271 2.935
O13 2.772 1.714 1.511
C14 0.610 -0.706 0.384
H15 -0.230 1.017 -5.755
H16 0.436 1.799 -4.218
H17 -1.542 -0.528 -4.422
H18 -0.304 1.010 -2.053
H19 -1.932 0.349 -2.061
H20 0.630 -1.286 -2.215
H21 -0.991 -1.958 -2.291
H22 -2.436 -2.000 -0.299
H23 -2.559 -1.973 2.168
H24 -0.649 -1.135 3.497
H25 2.647 -0.660 2.283
H26 1.549 -0.295 3.631
H27 1.067 3.274 2.541
H28 1.128 2.275 4.011
H29 -0.080 1.927 2.784
H30 1.506 -0.348 -0.112

Bonds of each atom but hydrogen, with their lengths:
C1: C2 1.332, H15 1.081, H16 1.082
C2: C1 1.332, C3 1.495, H17 1.086
C3: C2 1.495, C4 1.534, H18 1.092, H19 1.093
C4: C3 1.534, C5 1.503, H20 1.090, H21 1.093
C5: C4 1.503, C6 1.396, C14 1.391
C6: C5 1.396, C7 1.389, H22 1.083
C7: C6 1.389, C8 1.391, H23 1.081
C8: C7 1.391, C9 1.392, H24 1.082
C9: C8 1.392, C10 1.510, C14 1.396
C10: C9 1.510, C11 1.519, H25 1.089, H26 1.090
C11: C10 1.519, C12 1.505, O13 1.211
C12: C11 1.505, H27 1.085, H28 1.092, H29 1.090
O13: C11 1.211
C14: C5 1.391, C9 1.396, H30 1.085

# CC(=O)/C=C/OCCCl

atom x y z
C1 1.261 -1.530 -2.727
C2 1.710 -1.009 -1.387
O3 2.868 -1.096 -1.024
C4 0.657 -0.392 -0.553
C5 0.984 0.058 0.668
O6 0.178 0.642 1.567
C7 -1.177 0.821 1.181
C8 -1.864 1.477 2.354
Cl9 -3.568 1.764 1.937
H10 2.104 -1.954 -3.262
H11 0.818 -0.723 -3.310
H12 0.490 -2.289 -2.587
H13 -0.344 -0.328 -0.951
H14 1.999 -0.029 1.029
H15 -1.233 1.457 0.297
H16 -1.636 -0.142 0.954
H17 -1.411 2.436 2.584
H18 -1.838 0.839 3.231

Bonds of each atom but hydrogen, with their lengths:
C1: C2 1.506, H10 1.085, H11 1.090, H12 1.091
C2: C1 1.506, O3 1.217, C4 1.478
O3: C2 1.217
C4: C2 1.478, C5 1.342, H13 1.079
C5: C4 1.342, O6 1.341, H14 1.081
O6: C5 1.341, C7 1.420
C7: O6 1.420, C8 1.509, H15 1.090, H16 1.091
C8: C7 1.509, Cl9 1.778, H17 1.085, H18 1.085
Cl9: C8 1.778

C4=C5 E: C2 and O6 on opposite sides